Proton affinities (calculated, gas phase, 298.15 K, from a machine-learned potential, ±0.5 kcal/mol)

CCc1ccc(Br)cn1:

ion formed: atom; proton affinity (kcal/mol)
- CCc1ccc(Br)c[nH+]1: N; 222.7

O=C1CCCCN1CO:

- OCN1CCCCC1=[OH+]: O; 217.2

C=CCCC(C)OC(=O)CC(=C)C:

- C=CCCC(C)OC(=[OH+])CC(=C)C: O; 209.8
- C=CCCC(C)[OH+]C(=O)CC(=C)C: O; 191.4

FC(F)(F)c1ccnc(S)c1:

- FC(F)(F)c1cc[nH+]c(S)c1: N; 212.1
- FC(F)(F)c1ccnc([SH2+])c1: S; 180.2

C=CC(C#N)OC(=O)Cc1ccc(OC)cc1:

- C=CC(C#N)OC(=[OH+])Cc1ccc(OC)cc1: O; 200.4
- C=CC(C#N)OC(=O)Cc1ccc([OH+]C)cc1: O; 195.3
- C=CC(C#N)[OH+]C(=O)Cc1ccc(OC)cc1: O; 184.0

NCc1cnc(Br)nc1:

- NCc1cnc(Br)[nH+]c1: N; 215.8
- [NH3+]Cc1cnc(Br)nc1: N; 208.0

COC(=O)CC(CC#N)OC(C)=O:

- COC(=[OH+])CC(CC#N)OC(C)=O: O; 206.3
- COC(=O)CC(CC#N)OC(C)=[OH+]: O; 206.2
- COC(=O)CC(CC#[NH+])OC(C)=O: N; 194.1